Enthalpies of isomers, calculated (isolated molecules, 298.15 K, ±0.2 kcal/mol):

**C7H7NO2**

isomer               enthalpy above the lowest of these (kcal/mol)
COC(=O)/C=C/C=C/C#N  0.0
COC(=O)/C=C/C=C\C#N  0.4
COC(=O)/C=C\C=C/C#N  0.8
COC(=O)/C=C\C=C\C#N  1.4

**C17H33ClN2S**

isomer                                                               enthalpy above the lowest of these (kcal/mol)
CN[C@@H]1CCC[C@@]2(S)C[C@@H](Cl)NC[C@@H](C(C)(C)C)[C@@H](C)[C@@H]12  0.0
CN[C@@H]1CCC[C@@]2(S)C[C@H](Cl)NC[C@@H](C(C)(C)C)[C@H](C)[C@H]12     1.8
CN[C@@H]1CCC[C@@]2(S)C[C@@H](Cl)NC[C@H](C(C)(C)C)[C@@H](C)[C@@H]12   2.8
CN[C@@H]1CCC[C@@]2(S)C[C@H](Cl)NC[C@H](C(C)(C)C)[C@H](C)[C@H]12      4.0

**C7H9N**

isomer          enthalpy above the lowest of these (kcal/mol)
C#C/C=C/C=N/CC  0.0
C#C/C=C\C=N\CC  0.1
C#C/C=C/C=N\CC  3.8
C#C/C=C\C=N/CC  4.5

**C6H8BNO2**

isomer              enthalpy above the lowest of these (kcal/mol)
CC#C/N=C/C=C/B(O)O  0.0
CC#C/N=C\C=C\B(O)O  1.1
CC#C/N=C/C=C\B(O)O  1.4
CC#C/N=C\C=C/B(O)O  2.7

**C16H21N3O3**

isomer                                                  enthalpy above the lowest of these (kcal/mol)
C#C[C@@]12CN[C@@H](N(C)CO)O[C@@H]1[C@@H](Oc1ccccc1)CN2  0.0
C#C[C@@]12CN[C@@H](N(C)CO)O[C@H]1[C@H](Oc1ccccc1)CN2    0.1
C#C[C@@]12CN[C@@H](N(C)CO)O[C@@H]1[C@H](Oc1ccccc1)CN2   0.6
C#C[C@@]12CN[C@@H](N(C)CO)O[C@H]1[C@@H](Oc1ccccc1)CN2   3.2

**C13H14N2O3**

isomer                                       enthalpy above the lowest of these (kcal/mol)
CC(=O)N[C@@H]1C(=O)NC(=O)[C@@H]1c1ccc(C)cc1  0.0
CC(=O)N[C@@H]1C(=O)NC(=O)[C@H]1c1ccc(C)cc1   0.5